**Computed conformers (isolated molecules, atoms numbered as in the SMILES, hydrogens last, ±0.1 kcal/mol)**

O=C(O)NC(=O)c1ccon1

conformer,shape,relative energy (kcal/mol)
1,O1-C2-O3-H12 -180°; O1-C2-N4-C5 180°; C2-N4-C5-O6 0°; N4-C5-C7-C8 -180°; hydrogen bond O3-H···O6 1.72 Å,0.00
2,O1-C2-O3-H12 0°; O1-C2-N4-C5 1°; C2-N4-C5-O6 0°; N4-C5-C7-C8 180°,5.15
3,O1-C2-O3-H12 -180°; O1-C2-N4-C5 -180°; C2-N4-C5-O6 0°; N4-C5-C7-C8 0°; hydrogen bond O3-H···O6 1.70 Å,6.20

CN(C)[C@H]1C[C@@H]([C@@](O)(Cl)Br)C1

conformer,shape,relative energy (kcal/mol)
1,C1-N2-C4-C5 -171°; C5-C6-C7-O8 52°; C6-C7-O8-H22 180°,0.00
2,C1-N2-C4-C5 -170°; C5-C6-C7-O8 -68°; C6-C7-O8-H22 179°,0.39
3,C1-N2-C4-C5 77°; C5-C6-C7-O8 52°; C6-C7-O8-H22 179°,1.71
4,C1-N2-C4-C5 -62°; C5-C6-C7-O8 -68°; C6-C7-O8-H22 178°,2.02